Bond dissociation enthalpy by substituent, computed (isolated molecules, 298.15 K, ±1.9 kJ/mol):

substituent: molecule; product; bond dissociation enthalpy (kJ/mol)
dimethylphosphino: CP(C)CCOC=O; CP(C)C[CH]OC=O + [H]; 406.0
2-hydroxyethyl: O=COCCCCO; O=CO[CH]CCCO + [H]; 409.9
H: CCOC=O; C[CH]OC=O + [H]; 410.1
fluoro: O=COCCF; O=CO[CH]CF + [H]; 410.6
methyl: CCCOC=O; CC[CH]OC=O + [H]; 411.4
carboxymethyl: O=COCCCC(=O)O; O=CO[CH]CCC(=O)O + [H]; 413.0
methoxy: COCCOC=O; COC[CH]OC=O + [H]; 413.6
phenyl: O=COCCc1ccccc1; O=CO[CH]Cc1ccccc1 + [H]; 413.6
2-thienyl: O=COCCc1cccs1; O=CO[CH]Cc1cccs1 + [H]; 413.6
4-methoxyphenyl: COc1ccc(CCOC=O)cc1; COc1ccc(C[CH]OC=O)cc1 + [H]; 413.9
propargyl: C#CCCCOC=O; C#CCC[CH]OC=O + [H]; 414.1
acetamido: CC(=O)NCCOC=O; CC(=O)NC[CH]OC=O + [H]; 418.0

isopropyl: C=CC(C)CCC(C)C; C=C[CH]CCC(C)C + [CH3]; 311.9
cyclopropyl: C=CC(C)CCC1CC1; C=C[CH]CCC1CC1 + [CH3]; 313.5
amino: C=CC(C)CCN; C=C[CH]CCN + [CH3]; 313.9
H: C=CC(C)CC; C=C[CH]CC + [CH3]; 314.2
fluoro: C=CC(C)CCF; C=C[CH]CCF + [CH3]; 315.2
acetyl: C=CC(C)CCC(C)=O; C=C[CH]CCC(C)=O + [CH3]; 315.5
carboxy: C=CC(C)CCC(=O)O; C=C[CH]CCC(=O)O + [CH3]; 315.8
methylsulfonyl: C=CC(C)CCS(C)(=O)=O; C=C[CH]CCS(C)(=O)=O + [CH3]; 315.8
formyl: C=CC(C)CCC=O; C=C[CH]CCC=O + [CH3]; 316.3
carbamoyl: C=CC(C)CCC(N)=O; C=C[CH]CCC(N)=O + [CH3]; 316.3
bromo: C=CC(C)CCBr; C=C[CH]CCBr + [CH3]; 318.8
cyano: C=CC(C)CCC#N; C=C[CH]CCC#N + [CH3]; 319.2

aminomethyl: CCc1cccc(NC(=O)CCN)c1; CCc1c[c]cc(NC(=O)CCN)c1 + [H]; 470.2
acetamido: CCc1cccc(NC(=O)CNC(C)=O)c1; CCc1c[c]cc(NC(=O)CNC(C)=O)c1 + [H]; 470.3
acetyl: CCc1cccc(NC(=O)CC(C)=O)c1; CCc1c[c]cc(NC(=O)CC(C)=O)c1 + [H]; 470.8
amino: CCc1cccc(NC(=O)CN)c1; CCc1c[c]cc(NC(=O)CN)c1 + [H]; 470.8
methoxycarbonyl: CCc1cccc(NC(=O)CC(=O)OC)c1; CCc1c[c]cc(NC(=O)CC(=O)OC)c1 + [H]; 470.9
phenyl: CCc1cccc(NC(=O)Cc2ccccc2)c1; CCc1c[c]cc(NC(=O)Cc2ccccc2)c1 + [H]; 471.1
methyl: CCC(=O)Nc1cccc(CC)c1; CCC(=O)Nc1c[c]cc(CC)c1 + [H]; 471.2
isopropyl: CCc1cccc(NC(=O)CC(C)C)c1; CCc1c[c]cc(NC(=O)CC(C)C)c1 + [H]; 471.2
methoxy: CCc1cccc(NC(=O)COC)c1; CCc1c[c]cc(NC(=O)COC)c1 + [H]; 471.2
ethyl: CCCC(=O)Nc1cccc(CC)c1; CCCC(=O)Nc1c[c]cc(CC)c1 + [H]; 471.2
mercapto: CCc1cccc(NC(=O)CS)c1; CCc1c[c]cc(NC(=O)CS)c1 + [H]; 471.5
hydroxymethyl: CCc1cccc(NC(=O)CCO)c1; CCc1c[c]cc(NC(=O)CCO)c1 + [H]; 471.7